**Proton affinities (calculated, gas phase, 298.15 K, ±0.02 eV)**

NCCP:

ion formed: atom | proton affinity (eV)
- [NH3+]CCP: N | 9.462
- NCC[PH3+]: P | 9.285

C=CCCOOC:

- C=CCCO[OH+]C: O | 8.333
- C=CCC[OH+]OC: O | 8.328

CCC1CC(C2CC2)OC1=O:

- CCC1CC(C2CC2)OC1=[OH+]: O | 9.026
- CCC1CC(C2CC2)[OH+]C1=O: O | 8.257

C#Cc1nc2ccc(C(=O)O)cc2[nH]1:

- C#Cc1[nH]c2cc(C(=O)O)ccc2[nH+]1: N | 9.706
- C#Cc1nc2ccc(C(O)=[OH+])cc2[nH]1: O | 8.766

c1cnnc(CSc2cc3nscc3cn2)c1:

- c1cnnc(CSc2cc3nscc3c[nH+]2)c1: N | 10.376
- c1cn[nH+]c(CSc2cc3nscc3cn2)c1: N | 10.340
- c1c[nH+]nc(CSc2cc3nscc3cn2)c1: N | 9.815
- c1cnnc(CSc2cc3[nH+]scc3cn2)c1: N | 9.586
- c1cnnc(C[SH+]c2cc3nscc3cn2)c1: S | 9.018

ON=CC1CCSCS1:

- ON=CC1CC[SH+]CS1: S | 8.801
- ON=CC1CCSC[SH+]1: S | 8.785

C#CCC(=N)OC:

- C#CCC(=[NH2+])OC: N | 9.635
- C#CCC(=N)[OH+]C: O | 7.746